Bond strengths (computed, isolated molecules, 298.15 K, ±1.9 kJ/mol)

CSc1nc(C)c[nH]1:

bond	radicals formed	bond dissociation enthalpy (kJ/mol)
C-H	CSc1nc(C)[c][nH]1 + hydrogen atom ([H])	503.5
C-C	CSc1n[c]c[nH]1 + methyl radical ([CH3])	459.4
C-H	[CH2]Sc1nc(C)c[nH]1 + hydrogen atom ([H])	399.1
C-S	C[S] + Cc1c[nH][c]n1	382.6
C-H	[CH2]c1c[nH]c(SC)n1 + hydrogen atom ([H])	377.5
N-H	CSC1=NC(C)=C[N]1 + hydrogen atom ([H])	354.4
C-S	methyl radical ([CH3]) + Cc1c[nH]c([S])n1	264.6

CN1CCC(C=O)CC1:

bond	radicals formed	bond dissociation enthalpy (kJ/mol)
C-H	CN1C[CH]C(C=O)CC1 + hydrogen atom ([H])	421.3
C-H	[CH2]N1CCC(C=O)CC1 + hydrogen atom ([H])	388.7
C-H	CN1[CH]CC(C=O)CC1 + hydrogen atom ([H])	384.4
C-H	CN1CCC([C]=O)CC1 + hydrogen atom ([H])	373.2
C-H	CN1CC[C](C=O)CC1 + hydrogen atom ([H])	363.3
C-C	CN1CC[CH]CC1 + formyl radical ([CH]=O)	346.8
C-N	methyl radical ([CH3]) + O=CC1CC[N]CC1	339.8

O=P(O)(O)OC=CF:

bond	radicals formed	bond dissociation enthalpy (kJ/mol)
O-P	O=[P](O)OC=CF + hydroxyl radical ([OH])	515.5
C-F	[CH]=COP(=O)(O)O + fluorine atom ([F])	513.6
O-H	[O]P(=O)(O)OC=CF + hydrogen atom ([H])	485.6
C-H	O=P(O)(O)OC=[C]F + hydrogen atom ([H])	484.2
C-H	O=P(O)(O)O[C]=CF + hydrogen atom ([H])	478.6
C-O	[O]P(=O)(O)O + [CH]=CF	433.5
O-P	O=[P](O)O + [O]C=CF	352.9